Vibrations (calculated, gas phase, harmonic):

CC(=O)Nc1nnn(/C(=N/O)O[C@@H]2CCCCCCN2)c1Cl, C12H19ClN6O3:

Frequencies (harmonic, cm-1): 2, 18, 27, 32, 46, 57, 97, 100, 122, 134, 138, 154, 175, 206, 216, 226, 254, 274, 298, 322, 330, 340, 358, 384, 405, 410, 445, 450, 470, 489, 512, 515, 552, 594, 598, 604, 634, 674, 692, 716, 742, 769, 773, 811, 835, 872, 894, 904, 916, 923, 984, 1007, 1008, 1032, 1032, 1054, 1063, 1069, 1111, 1117, 1134, 1164, 1178, 1178, 1222, 1246, 1274, 1289, 1292, 1297, 1311, 1322, 1331, 1337, 1376, 1382, 1388, 1391, 1398, 1403, 1408, 1415, 1416, 1438, 1461, 1480, 1483, 1488, 1489, 1491, 1494, 1498, 1500, 1523, 1534, 1628, 1730, 1778, 3017, 3024, 3027, 3040, 3052, 3055, 3056, 3063, 3069, 3075, 3087, 3100, 3118, 3130, 3143, 3179, 3602, 3610, 3839
Zero-point energy: 9.016 eV
Entropy at 298.15 K (vibrations below 60 cm^-1 counted as 60): 649.8 J/(mol K)
Rotational constants (GHz): 0.471, 0.126, 0.112

C=C(C)c1cccc(COc2ccccc2)c1, C16H16O:

Frequencies (harmonic, cm-1): 18, 28, 42, 59, 118, 144, 189, 203, 215, 276, 280, 336, 362, 389, 419, 452, 490, 499, 518, 533, 545, 584, 619, 649, 694, 703, 718, 738, 764, 795, 810, 832, 889, 900, 914, 919, 932, 970, 977, 993, 996, 1014, 1015, 1027, 1042, 1048, 1068, 1081, 1106, 1119, 1141, 1170, 1189, 1196, 1224, 1260, 1289, 1306, 1329, 1345, 1348, 1360, 1401, 1414, 1446, 1477, 1490, 1490, 1505, 1505, 1521, 1534, 1629, 1637, 1650, 1656, 1684, 3027, 3035, 3095, 3097, 3131, 3148, 3166, 3183, 3189, 3190, 3198, 3202, 3206, 3210, 3219, 3238
Zero-point energy: 7.486 eV
Entropy at 298.15 K (vibrations below 60 cm^-1 counted as 60): 510.4 J/(mol K)
Rotational constants (GHz): 0.739, 0.300, 0.255